Calculated electron affinities of radicals (isolated molecules, 298.15 K, from a machine-learned potential, ±1.9 kJ/mol):

radical	anion	electron affinity (kJ/mol)
CC1C[N]C1N(C)C	CC1C[N-]C1N(C)C	87
CC1CN[C](C#N)O1	CC1CN[C-](C#N)O1	103
CC1C[N]C2CCSCC12C(F)F	CC1C[N-]C2CCSCC12C(F)F	115
CC1CCOC[N]1	CC1CCOC[N-]1	126
CC1CCSCC1[N]NC#N	CC1CCSCC1[N-]NC#N	149
CC1C[N]C(C#N)O1	CC1C[N-]C(C#N)O1	187
CC1CCSCC1N[N]C#N	CC1CCSCC1N[N-]C#N	188